# Conformers, computed (isolated molecules, atoms numbered as in the SMILES, hydrogens last, ±0.1 kcal/mol)

## NNc1nnc(O)o1

{"conformer": "1", "shape": "H9-N1-N2-C3 -86°; N1-N2-C3-N4 14°; N5-C6-O7-H12 0°", "energy_above_the_lowest_kcal_per_mol": 0.00}
{"conformer": "2", "shape": "H9-N1-N2-C3 -84°; N1-N2-C3-N4 -137°; N5-C6-O7-H12 1°", "energy_above_the_lowest_kcal_per_mol": 1.92}
{"conformer": "3", "shape": "H9-N1-N2-C3 148°; N1-N2-C3-N4 131°; N5-C6-O7-H12 -1°", "energy_above_the_lowest_kcal_per_mol": 2.89}
{"conformer": "4", "shape": "H9-N1-N2-C3 -87°; N1-N2-C3-N4 -8°; N5-C6-O7-H12 0°", "energy_above_the_lowest_kcal_per_mol": 4.95}

## NNc1nnc([N+](=O)[O-])c(N(CF)c2cnn[nH]2)c1Cl

{"conformer": "1", "shape": "H21-N1-N2-C3 -36°; N1-N2-C3-N4 -9°; N5-C6-N7-O8 -72°; C6-C10-N11-C12 -93°; C10-N11-C12-F13 -78°; hydrogen bond N18-H···O9 2.25 Å", "energy_above_the_lowest_kcal_per_mol": 0.00}
{"conformer": "2", "shape": "H21-N1-N2-C3 -73°; N1-N2-C3-N4 9°; N5-C6-N7-O8 119°; C6-C10-N11-C12 85°; C10-N11-C12-F13 86°", "energy_above_the_lowest_kcal_per_mol": 0.23}
{"conformer": "3", "shape": "H21-N1-N2-C3 -77°; N1-N2-C3-N4 9°; N5-C6-N7-O8 63°; C6-C10-N11-C12 -85°; C10-N11-C12-F13 -86°", "energy_above_the_lowest_kcal_per_mol": 0.25}
{"conformer": "4", "shape": "H21-N1-N2-C3 74°; N1-N2-C3-N4 -10°; N5-C6-N7-O8 -123°; C6-C10-N11-C12 -119°; C10-N11-C12-F13 91°", "energy_above_the_lowest_kcal_per_mol": 1.01}
{"conformer": "5", "shape": "H21-N1-N2-C3 -73°; N1-N2-C3-N4 9°; N5-C6-N7-O8 60°; C6-C10-N11-C12 61°; C10-N11-C12-F13 -86°; hydrogen bond N18-H···O9 2.07 Å", "energy_above_the_lowest_kcal_per_mol": 1.18}

## NNc1nnc[nH]1

{"conformer": "1", "shape": "H8-N1-N2-C3 -91°; N1-N2-C3-N4 149°", "energy_above_the_lowest_kcal_per_mol": 0.00}
{"conformer": "2", "shape": "H8-N1-N2-C3 25°; N1-N2-C3-N4 7°", "energy_above_the_lowest_kcal_per_mol": 0.75}
{"conformer": "3", "shape": "H8-N1-N2-C3 29°; N1-N2-C3-N4 -120°", "energy_above_the_lowest_kcal_per_mol": 2.71}

## NNc1nnccc1C(=O)O[C@H]1CC[C@H](S)C[C@H](C(F)F)C1

{"conformer": "1", "shape": "H23-N1-N2-C3 -44°; N1-N2-C3-N4 -7°; C7-C8-C9-O10 175°; C8-C9-O11-C12 179°; C9-O11-C12-C13 80°; hydrogen bond N2-H···O10 1.98 Å", "energy_above_the_lowest_kcal_per_mol": 0.00}
{"conformer": "2", "shape": "H23-N1-N2-C3 -59°; N1-N2-C3-N4 2°; C7-C8-C9-O10 -179°; C8-C9-O11-C12 179°; C9-O11-C12-C13 79°; hydrogen bond N2-H···O10 1.98 Å", "energy_above_the_lowest_kcal_per_mol": 0.13}
{"conformer": "3", "shape": "H23-N1-N2-C3 -63°; N1-N2-C3-N4 4°; C7-C8-C9-O10 -179°; C8-C9-O11-C12 -179°; C9-O11-C12-C13 78°; hydrogen bond N2-H···O10 1.98 Å", "energy_above_the_lowest_kcal_per_mol": 0.56}
{"conformer": "4", "shape": "H23-N1-N2-C3 -52°; N1-N2-C3-N4 -3°; C7-C8-C9-O10 -180°; C8-C9-O11-C12 180°; C9-O11-C12-C13 156°; hydrogen bond N2-H···O10 1.98 Å", "energy_above_the_lowest_kcal_per_mol": 0.89}
{"conformer": "5", "shape": "H23-N1-N2-C3 -75°; N1-N2-C3-N4 10°; C7-C8-C9-O10 6°; C8-C9-O11-C12 178°; C9-O11-C12-C13 80°", "energy_above_the_lowest_kcal_per_mol": 2.32}

## NNc1nnccc1C(=O)O[C@H]1CC[C@H](S)C[C@@H](C(F)F)C1

{"conformer": "1", "shape": "H23-N1-N2-C3 -55°; N1-N2-C3-N4 -1°; C7-C8-C9-O10 179°; C8-C9-O11-C12 -179°; C9-O11-C12-C13 82°; hydrogen bond N2-H···O10 1.97 Å", "energy_above_the_lowest_kcal_per_mol": 0.00}
{"conformer": "2", "shape": "H23-N1-N2-C3 46°; N1-N2-C3-N4 6°; C7-C8-C9-O10 -177°; C8-C9-O11-C12 -178°; C9-O11-C12-C13 83°; hydrogen bond N2-H···O10 1.98 Å", "energy_above_the_lowest_kcal_per_mol": 0.67}
{"conformer": "3", "shape": "H23-N1-N2-C3 -52°; N1-N2-C3-N4 -3°; C7-C8-C9-O10 -180°; C8-C9-O11-C12 179°; C9-O11-C12-C13 153°; hydrogen bond N2-H···O10 1.98 Å", "energy_above_the_lowest_kcal_per_mol": 0.96}
{"conformer": "4", "shape": "H23-N1-N2-C3 52°; N1-N2-C3-N4 2°; C7-C8-C9-O10 -179°; C8-C9-O11-C12 180°; C9-O11-C12-C13 83°; hydrogen bond N2-H···O10 1.98 Å", "energy_above_the_lowest_kcal_per_mol": 1.33}
{"conformer": "5", "shape": "H23-N1-N2-C3 -36°; N1-N2-C3-N4 -11°; C7-C8-C9-O10 -6°; C8-C9-O11-C12 -179°; C9-O11-C12-C13 153°", "energy_above_the_lowest_kcal_per_mol": 1.49}

## NNc1nnccc1C(=O)O[C@H]1CC[C@@H](S)C[C@H](C(F)F)C1

{"conformer": "1", "shape": "H23-N1-N2-C3 -51°; N1-N2-C3-N4 -4°; C7-C8-C9-O10 -180°; C8-C9-O11-C12 -179°; C9-O11-C12-C13 80°; hydrogen bond N2-H···O10 1.97 Å", "energy_above_the_lowest_kcal_per_mol": 0.00}
{"conformer": "2", "shape": "H23-N1-N2-C3 66°; N1-N2-C3-N4 -5°; C7-C8-C9-O10 176°; C8-C9-O11-C12 -179°; C9-O11-C12-C13 81°; hydrogen bond N2-H···O10 1.98 Å", "energy_above_the_lowest_kcal_per_mol": 0.09}
{"conformer": "3", "shape": "H23-N1-N2-C3 -75°; N1-N2-C3-N4 10°; C7-C8-C9-O10 11°; C8-C9-O11-C12 -178°; C9-O11-C12-C13 82°", "energy_above_the_lowest_kcal_per_mol": 0.26}
{"conformer": "4", "shape": "H23-N1-N2-C3 -45°; N1-N2-C3-N4 -7°; C7-C8-C9-O10 177°; C8-C9-O11-C12 178°; C9-O11-C12-C13 156°; hydrogen bond N2-H···O10 1.98 Å", "energy_above_the_lowest_kcal_per_mol": 0.86}
{"conformer": "5", "shape": "H23-N1-N2-C3 -37°; N1-N2-C3-N4 -11°; C7-C8-C9-O10 -7°; C8-C9-O11-C12 179°; C9-O11-C12-C13 153°", "energy_above_the_lowest_kcal_per_mol": 2.11}